**Enthalpies of homolysis, computed (isolated molecules, 298.15 K, ±0.6 kcal/mol)**

CN(C)c1nnn(C(=O)OC(=O)NC=NO)n1:

| bond | radicals formed | enthalpy of homolysis (kcal/mol) |
| --- | --- | --- |
| C-H | CN(C)c1nnn(C(=O)OC(=O)N[C]=NO)n1 + [H] | 113.6 |
| C-N | C[N]C + O=C(NC=NO)OC(=O)n1n[c]nn1 | 111.9 |
| C-N | CN(C)c1nnn(C(=O)OC([NH])=O)n1 + [CH]=NO | 110.7 |
| N-H | CN(C)c1nnn(C(=O)OC(=O)[N]C=NO)n1 + [H] | 100.0 |
| C-H | [CH2]N(C)c1nnn(C(=O)OC(=O)NC=NO)n1 + [H] | 93.4 |
| C-O | CN(C)c1nnn(C([O])=O)n1 + O=[C]NC=NO | 92.4 |
| C-O | CN(C)c1nnn([C]=O)n1 + [O]C(=O)NC=NO | 91.7 |
| O-H | CN(C)c1nnn(C(=O)OC(=O)NC=N[O])n1 + [H] | 90.1 |
| C-N | CN(C)c1nnn(C(=O)O[C]=O)n1 + [NH]C=NO | 86.6 |
| C-N | [CH3] + C[N]c1nnn(C(=O)OC(=O)NC=NO)n1 | 79.4 |
| C-N | CN(C)C1=N[N]N=N1 + O=[C]OC(=O)NC=NO | 73.1 |
| N-O | CN(C)c1nnn(C(=O)OC(=O)NC=[N])n1 + [OH] | 67.0 |

N#CC1CC(CO)C(=O)O1:

| bond | radicals formed | enthalpy of homolysis (kcal/mol) |
| --- | --- | --- |
| C-C | [C]#N + O=C1O[CH]CC1CO | 113.0 |
| O-H | N#CC1CC(C[O])C(=O)O1 + [H] | 107.3 |
| C-H | N#CC1[CH]C(CO)C(=O)O1 + [H] | 101.5 |
| C-O | [CH2]C1CC(C#N)OC1=O + [OH] | 96.6 |
| C-H | N#CC1CC([CH]O)C(=O)O1 + [H] | 95.1 |
| C-H | N#CC1C[C](CO)C(=O)O1 + [H] | 94.8 |
| C-H | N#C[C]1CC(CO)C(=O)O1 + [H] | 89.3 |
| C-C | N#CC1C[CH]C(=O)O1 + [CH2]O | 84.6 |

C#Cc1cc(C(N)=O)cc(C(=O)OC)c1:

| bond | radicals formed | enthalpy of homolysis (kcal/mol) |
| --- | --- | --- |
| C-C | [C]#C + COC(=O)c1c[c]cc(C(N)=O)c1 | 139.4 |
| C-H | [C]#Cc1cc(C(N)=O)cc(C(=O)OC)c1 + [H] | 132.0 |
| C-H | C#Cc1[c]c(C(=O)OC)cc(C(N)=O)c1 + [H] | 115.3 |
| C-H | C#Cc1[c]c(C(N)=O)cc(C(=O)OC)c1 + [H] | 112.7 |
| C-H | C#Cc1cc(C(N)=O)[c]c(C(=O)OC)c1 + [H] | 112.5 |
| N-H | C#Cc1cc(C([NH])=O)cc(C(=O)OC)c1 + [H] | 111.2 |
| C-C | C#Cc1c[c]cc(C(N)=O)c1 + CO[C]=O | 107.8 |
| C-O | C#Cc1cc([C]=O)cc(C(N)=O)c1 + C[O] | 101.4 |
| C-C | C#Cc1c[c]cc(C(=O)OC)c1 + N[C]=O | 100.8 |
| C-H | C#Cc1cc(C(N)=O)cc(C(=O)O[CH2])c1 + [H] | 99.5 |
| C-N | C#Cc1cc([C]=O)cc(C(=O)OC)c1 + [NH2] | 99.1 |
| C-O | C#Cc1cc(C(N)=O)cc(C([O])=O)c1 + [CH3] | 88.7 |